Calculated enthalpies of homolysis (isolated molecules, 298.15 K, some bonds left out, from a machine-learned potential, ±0.02 eV)

COC(=O)N1CCN(C(F)(F)F)CC1:

bond: radicals formed; enthalpy of homolysis (eV)
C-F: COC(=O)N1CCN([C](F)F)CC1 + [F] (fluorine atom); 5.430
C-H: [CH2]OC(=O)N1CCN(C(F)(F)F)CC1 + [H] (hydrogen atom); 4.312
C-O: C[O] (methoxy radical) + O=[C]N1CCN(C(F)(F)F)CC1; 4.271
C-N: CO[C]=O + FC(F)(F)N1CC[N]CC1; 4.236
C-N: COC(=O)N1CC[N]CC1 + F[C](F)F; 4.199
C-H: COC(=O)N1C[CH]N(C(F)(F)F)CC1 + [H] (hydrogen atom); 4.182
C-H: COC(=O)N1[CH]CN(C(F)(F)F)CC1 + [H] (hydrogen atom); 4.103
C-O: [CH3] (methyl radical) + [O]C(=O)N1CCN(C(F)(F)F)CC1; 3.734

O=C1CCC(S)CC1C1CC1:

C-H: O=C1CCC(S)CC1C1[CH]C1 + [H] (hydrogen atom); 4.715
C-H: O=C1CCC(S)CC1[C]1CC1 + [H] (hydrogen atom); 4.624
C-H: O=C1CCC(S)[CH]C1C1CC1 + [H] (hydrogen atom); 4.254
C-H: O=C1C[CH]C(S)CC1C1CC1 + [H] (hydrogen atom); 4.238
C-H: O=C1CC[C](S)CC1C1CC1 + [H] (hydrogen atom); 4.040
C-H: O=C1[CH]CC(S)CC1C1CC1 + [H] (hydrogen atom); 4.017
C-C: O=C1[CH]CC(S)CC1 + [CH]1CC1; 3.909
C-H: O=C1CCC(S)C[C]1C1CC1 + [H] (hydrogen atom); 3.842
S-H: O=C1CCC([S])CC1C1CC1 + [H] (hydrogen atom); 3.791
C-S: O=C1CC[CH]CC1C1CC1 + [SH] (sulfanyl radical); 3.227

Cc1cc2cc(C(=O)O)c(C=O)cc2nn1:

C-H: Cc1cc2cc(C(=O)O)c(C=O)[c]c2nn1 + [H] (hydrogen atom); 5.010
C-C: [CH3] (methyl radical) + O=Cc1cc2nn[c]cc2cc1C(=O)O; 4.517
C-C: Cc1cc2c[c]c(C=O)cc2nn1 + O=[C]O; 4.453
C-H: [CH2]c1cc2cc(C(=O)O)c(C=O)cc2nn1 + [H] (hydrogen atom); 3.913

C=CCCOCC(C)C:

C-H: [CH]=CCCOCC(C)C + [H] (hydrogen atom); 4.833
C-H: C=[C]CCOCC(C)C + [H] (hydrogen atom); 4.685
C-H: [CH2]C(C)COCCC=C + [H] (hydrogen atom); 4.412
C-C: [CH]=C (vinyl radical) + [CH2]COCC(C)C; 4.386
C-H: C=CCCOC[C](C)C + [H] (hydrogen atom); 4.250
C-H: C=CCCO[CH]C(C)C + [H] (hydrogen atom); 4.144
C-H: C=CC[CH]OCC(C)C + [H] (hydrogen atom); 4.128
C-C: C=CCCOC[CH]C + [CH3] (methyl radical); 3.882
C-H: C=C[CH]COCC(C)C + [H] (hydrogen atom); 3.775
C-O: C=CCC[O] + [CH2]C(C)C; 3.758
C-O: [CH2]CC=C + CC(C)C[O]; 3.735
C-C: [CH2]OCCC=C + C[CH]C (isopropyl radical); 3.713
C-C: [CH2]C=C (allyl radical) + [CH2]OCC(C)C; 3.128